Conformers (computed, isolated molecules, atoms numbered as in the SMILES, hydrogens last, from a machine-learned potential, ±0.1 kcal/mol):

**C/C=C(\NC(=O)c1n[nH]c(NN)n1)c1ccns1**

| conformer | shape | energy above the lowest (kcal/mol) |
| --- | --- | --- |
| 1 | C2-C3-N4-C5 54°; C3-N4-C5-O6 -6°; N4-C5-C7-N8 177°; N9-C10-N11-N12 22°; C10-N11-N12-H26 -144°; hydrogen bond N4-H···N13 2.20 Å | 0.00 |
| 2 | C2-C3-N4-C5 -54°; C3-N4-C5-O6 6°; N4-C5-C7-N8 -178°; N9-C10-N11-N12 22°; C10-N11-N12-H26 -144°; hydrogen bond N4-H···N13 2.20 Å | 0.15 |
| 3 | C2-C3-N4-C5 131°; C3-N4-C5-O6 2°; N4-C5-C7-N8 -176°; N9-C10-N11-N12 22°; C10-N11-N12-H26 -144° | 1.77 |
| 4 | C2-C3-N4-C5 -130°; C3-N4-C5-O6 -2°; N4-C5-C7-N8 173°; N9-C10-N11-N12 22°; C10-N11-N12-H26 97° | 2.10 |
| 5 | C2-C3-N4-C5 130°; C3-N4-C5-O6 3°; N4-C5-C7-N8 8°; N9-C10-N11-N12 23°; C10-N11-N12-H26 -144° | 2.21 |

**C/C=C(/NN)[C@@H]1CN1**

| conformer | shape | energy above the lowest (kcal/mol) |
| --- | --- | --- |
| 1 | C2-C3-N4-N5 -17°; C3-N4-N5-H14 79°; C2-C3-C6-C7 -131° | 0.00 |
| 2 | C2-C3-N4-N5 18°; C3-N4-N5-H14 35°; C2-C3-C6-C7 -79°; hydrogen bond N4-H···N8 2.25 Å | 0.59 |
| 3 | C2-C3-N4-N5 14°; C3-N4-N5-H14 85°; C2-C3-C6-C7 -69°; hydrogen bond N4-H···N8 2.29 Å | 2.39 |
| 4 | C2-C3-N4-N5 -17°; C3-N4-N5-H14 -35°; C2-C3-C6-C7 -67° | 2.48 |
| 5 | C2-C3-N4-N5 -121°; C3-N4-N5-H14 -83°; C2-C3-C6-C7 -79° | 3.52 |

**C/C=C(/O[C@@]12CSCC[C@@]1(N)CCCCN2)c1cn[nH]n1**

| conformer | shape | energy above the lowest (kcal/mol) |
| --- | --- | --- |
| 1 | C2-C3-O4-C5 131°; C3-O4-C5-C6 79°; C9-C10-N11-H32 -174°; C2-C3-C17-C18 103°; O4 on C5 axial; N16 on C5 equatorial; N11 on C10 axial; C12 on C10 equatorial | 0.00 |
| 2 | C2-C3-O4-C5 145°; C3-O4-C5-C6 74°; C9-C10-N11-H32 -174°; C2-C3-C17-C18 93°; O4 on C5 axial; N16 on C5 equatorial; N11 on C10 axial; C12 on C10 equatorial | 0.44 |
| 3 | C2-C3-O4-C5 -123°; C3-O4-C5-C6 45°; C9-C10-N11-H32 -173°; C2-C3-C17-C18 65°; O4 on C5 axial; N16 on C5 equatorial; N11 on C10 axial; C12 on C10 equatorial | 0.70 |
| 4 | C2-C3-O4-C5 30°; C3-O4-C5-C6 49°; C9-C10-N11-H32 159°; C2-C3-C17-C18 -145°; O4 on C5 axial; N16 on C5 equatorial; N11 on C10 axial; C12 on C10 equatorial | 1.32 |
| 5 | C2-C3-O4-C5 34°; C3-O4-C5-C6 43°; C9-C10-N11-H32 161°; C2-C3-C17-C18 25°; O4 on C5 axial; N16 on C5 equatorial; N11 on C10 axial; C12 on C10 equatorial | 2.76 |

**C/C=C(\O[C@@]12CSCC[C@@]1(N)CCCCN2)c1cn[nH]n1**

| conformer | shape | energy above the lowest (kcal/mol) |
| --- | --- | --- |
| 1 | C2-C3-O4-C5 -144°; C3-O4-C5-C6 25°; C9-C10-N11-H32 -174°; C2-C3-C17-C18 34°; O4 on C5 axial; N16 on C5 equatorial; N11 on C10 axial; C12 on C10 equatorial | 0.00 |
| 2 | C2-C3-O4-C5 156°; C3-O4-C5-C6 68°; C9-C10-N11-H32 -174°; C2-C3-C17-C18 80°; O4 on C5 axial; N16 on C5 equatorial; N11 on C10 axial; C12 on C10 equatorial | 0.41 |
| 3 | C2-C3-O4-C5 134°; C3-O4-C5-C6 78°; C9-C10-N11-H32 -48°; C2-C3-C17-C18 101°; O4 on C5 axial; N16 on C5 equatorial; N11 on C10 axial; C12 on C10 equatorial | 0.46 |
| 4 | C2-C3-O4-C5 66°; C3-O4-C5-C6 15°; C9-C10-N11-H32 68°; C2-C3-C17-C18 157°; O4 on C5 axial; N16 on C5 equatorial; N11 on C10 axial; C12 on C10 equatorial | 3.38 |
| 5 | C2-C3-O4-C5 143°; C3-O4-C5-C6 74°; C9-C10-N11-H32 -39°; C2-C3-C17-C18 90°; O4 on C5 axial; N16 on C5 equatorial; N11 on C10 axial; C12 on C10 equatorial | 3.88 |